Acidities of CSC1CCNCCO1, computed (gas phase, 298.15 K, ±2 kJ/mol)

| ion formed | atom | deprotonation enthalpy (kJ/mol) |
| --- | --- | --- |
| CSC1CC[N-]CCO1 | N | 1605 |